## Conformers, computed (gas phase, atoms numbered as in the SMILES, hydrogens last, ±0.1 kcal/mol)

### C[C@@H]1CO[C@H]2CC[C@@H](P(C)C)S[C@]2(NN)[C@@H]1C(C)(C)C

| conformer | shape | relative energy (kcal/mol) |
| --- | --- | --- |
| 1 | C7-C8-P9-C10 68°; S12-C13-N14-N15 -173°; C13-N14-N15-H40 -72°; C13-C16-C17-C18 156° | 0.00 |
| 2 | C7-C8-P9-C10 170°; S12-C13-N14-N15 -69°; C13-N14-N15-H40 75°; C13-C16-C17-C18 -35° | 2.34 |
| 3 | C7-C8-P9-C10 -64°; S12-C13-N14-N15 -167°; C13-N14-N15-H40 104°; C13-C16-C17-C18 155° | 2.69 |
| 4 | C7-C8-P9-C10 -76°; S12-C13-N14-N15 -68°; C13-N14-N15-H40 77°; C13-C16-C17-C18 -35° | 2.81 |
| 5 | C7-C8-P9-C10 169°; S12-C13-N14-N15 -74°; C13-N14-N15-H40 -97°; C13-C16-C17-C18 -35° | 3.68 |

### C[C@@H]1CO[C@@H]2CCCCC[C@]12C(=O)N[C@@H]1[C@H]2C[C@@H]2CC[C@@H]1C#N

| conformer | shape | relative energy (kcal/mol) |
| --- | --- | --- |
| 1 | C10-C11-C12-O13 -16°; C11-C12-N14-C15 -174°; C12-N14-C15-C16 177°; N14 on C15 equatorial; C17 on C16 equatorial; C17 on C18 equatorial; C22 on C21 axial; hydrogen bond N14-H···O4 2.01 Å | 0.00 |
| 2 | C10-C11-C12-O13 -13°; C11-C12-N14-C15 -175°; C12-N14-C15-C16 -159°; hydrogen bond N14-H···O4 2.01 Å | 3.33 |
| 3 | C10-C11-C12-O13 -18°; C11-C12-N14-C15 178°; C12-N14-C15-C16 58°; hydrogen bond N14-H···O4 2.01 Å | 3.93 |
| 4 | C10-C11-C12-O13 -15°; C11-C12-N14-C15 -180°; C12-N14-C15-C16 -153°; hydrogen bond N14-H···O4 2.03 Å | 6.59 |

### C[C@@H]1CO[C@@H]2CCN(C)CN[C@@H]12

| conformer | shape | relative energy (kcal/mol) |
| --- | --- | --- |
| 1 | differs in other angles | 0.00 |
| 2 | differs in other angles | 2.92 |
| 3 | differs in other angles | 2.96 |
| 4 | differs in other angles | 3.40 |

### C[C@@H]1CO[C@@H]2CCN(C)CN[C@H]12

| conformer | shape | relative energy (kcal/mol) |
| --- | --- | --- |
| 1 | differs in other angles | 0.00 |
| 2 | differs in other angles | 0.64 |
| 3 | differs in other angles | 1.06 |
| 4 | differs in other angles | 1.30 |
| 5 | differs in other angles | 2.28 |

### C[C@@H]1CO[C@H]2CCN(C)CN[C@H]12

| conformer | shape | relative energy (kcal/mol) |
| --- | --- | --- |
| 1 | differs in other angles | 0.00 |
| 2 | differs in other angles | 2.88 |
| 3 | differs in other angles | 3.03 |
| 4 | differs in other angles | 3.24 |
| 5 | differs in other angles | 4.90 |

### C[C@@H]1CO[C@@H]2CCN[C@@H]2[C@@H]1NC(=O)OB(O)c1nnc(Br)s1

| conformer | shape | relative energy (kcal/mol) |
| --- | --- | --- |
| 1 | C9-C10-N11-C12 146°; C10-N11-C12-O13 -5°; N11-C12-O14-B15 177°; C12-O14-B15-O16 0°; O14-B15-O16-H38 1°; C1 on C2 axial; C6 on C5 equatorial; N8 on C9 axial; N11 on C10 equatorial; hydrogen bond O16-H···O13 1.82 Å | 0.00 |
| 2 | C9-C10-N11-C12 158°; C10-N11-C12-O13 0°; N11-C12-O14-B15 178°; C12-O14-B15-O16 1°; O14-B15-O16-H38 0°; C1 on C2 axial; C6 on C5 equatorial; N8 on C9 axial; N11 on C10 equatorial; hydrogen bond O16-H···O13 1.83 Å | 0.09 |
| 3 | C9-C10-N11-C12 161°; C10-N11-C12-O13 179°; N11-C12-O14-B15 178°; C12-O14-B15-O16 2°; O14-B15-O16-H38 0°; C1 on C2 axial; C6 on C5 equatorial; N8 on C9 axial; N11 on C10 equatorial; hydrogen bond O16-H···O13 1.84 Å | 0.33 |
| 4 | C9-C10-N11-C12 89°; C10-N11-C12-O13 18°; N11-C12-O14-B15 -179°; C12-O14-B15-O16 2°; O14-B15-O16-H38 -1°; hydrogen bond N11-H···O4 2.25 Å; hydrogen bond O16-H···O13 1.82 Å | 1.36 |
| 5 | C9-C10-N11-C12 93°; C10-N11-C12-O13 2°; N11-C12-O14-B15 -178°; C12-O14-B15-O16 1°; O14-B15-O16-H38 -1°; hydrogen bond O16-H···O13 1.83 Å | 4.91 |